Conformers (calculated, isolated molecules, atoms numbered as in the SMILES, hydrogens last, ±0.004 eV):

O=C(Cc1ccc(NCCCO)nn1)C1CSC1

conformer,shape,relative energy (eV)
1,O1-C2-C3-C4 -42°; C2-C3-C4-C5 65°; C6-C7-N8-C9 169°; C7-N8-C9-C10 -178°; N8-C9-C10-C11 68°; hydrogen bond N8-H···O12 2.05 Å,0.000
2,O1-C2-C3-C4 -129°; C2-C3-C4-C5 81°; C6-C7-N8-C9 -21°; C7-N8-C9-C10 -66°; N8-C9-C10-C11 168°,0.002
3,O1-C2-C3-C4 -76°; C2-C3-C4-C5 63°; C6-C7-N8-C9 167°; C7-N8-C9-C10 -75°; N8-C9-C10-C11 -69°,0.003
4,O1-C2-C3-C4 123°; C2-C3-C4-C5 -78°; C6-C7-N8-C9 -58°; C7-N8-C9-C10 -61°; N8-C9-C10-C11 -68°; hydrogen bond N8-H···O12 2.18 Å,0.031
5,O1-C2-C3-C4 129°; C2-C3-C4-C5 -88°; C6-C7-N8-C9 167°; C7-N8-C9-C10 85°; N8-C9-C10-C11 62°,0.076

O=C(O[C@H]1CCc2ncc3nncnc3c2C1)c1cccc(Cl)c1

conformer,shape,relative energy (eV)
1,O1-C2-O3-C4 -1°; C2-O3-C4-C5 158°; O1-C2-C18-C19 -3°,0.000
2,O1-C2-O3-C4 2°; C2-O3-C4-C5 81°; O1-C2-C18-C19 -176°,0.000
3,O1-C2-O3-C4 -3°; C2-O3-C4-C5 159°; O1-C2-C18-C19 -5°,0.000
4,O1-C2-O3-C4 -3°; C2-O3-C4-C5 158°; O1-C2-C18-C19 175°,0.006
5,O1-C2-O3-C4 1°; C2-O3-C4-C5 82°; O1-C2-C18-C19 3°,0.015

COCCN(C)C(C)=O

conformer,shape,relative energy (eV)
1,C1-O2-C3-C4 177°; O2-C3-C4-N5 -64°; C3-C4-N5-C6 92°; C4-N5-C7-C8 178°,0.000
2,C1-O2-C3-C4 -175°; O2-C3-C4-N5 65°; C3-C4-N5-C6 69°; C4-N5-C7-C8 -14°,0.031
3,C1-O2-C3-C4 -177°; O2-C3-C4-N5 66°; C3-C4-N5-C6 -82°; C4-N5-C7-C8 9°,0.066
4,C1-O2-C3-C4 -180°; O2-C3-C4-N5 -180°; C3-C4-N5-C6 -80°; C4-N5-C7-C8 8°,0.073

CCO[C@H]1C[C@@H](OC(F)(F)F)[C@H]2OCCC[C@H]21

conformer,shape,relative energy (eV)
1,C1-C2-O3-C4 176°; C2-O3-C4-C5 69°; C5-C6-O7-C8 -80°; C6-O7-C8-F9 -57°; C6 on C12 equatorial; C4 on C17 axial,0.000
2,C1-C2-O3-C4 79°; C2-O3-C4-C5 71°; C5-C6-O7-C8 -160°; C6-O7-C8-F9 -60°; C6 on C12 equatorial; C4 on C17 axial,0.044
3,C1-C2-O3-C4 -73°; C2-O3-C4-C5 91°; C5-C6-O7-C8 -159°; C6-O7-C8-F9 -178°; C6 on C12 equatorial; C4 on C17 axial,0.054
4,C1-C2-O3-C4 177°; C2-O3-C4-C5 71°; C5-C6-O7-C8 -94°; C6-O7-C8-F9 57°; C6 on C12 axial; C4 on C17 equatorial,0.084
5,C1-C2-O3-C4 176°; C2-O3-C4-C5 161°; C5-C6-O7-C8 -160°; C6-O7-C8-F9 -177°,0.123

CCO[C@H]1C[C@@H](OC(F)(F)F)[C@H]2OCCC[C@@H]21

conformer,shape,relative energy (eV)
1,C1-C2-O3-C4 177°; C2-O3-C4-C5 72°; C5-C6-O7-C8 -126°; C6-O7-C8-F9 62°; C6 on C12 equatorial; C4 on C17 equatorial,0.000
2,C1-C2-O3-C4 -170°; C2-O3-C4-C5 178°; C5-C6-O7-C8 -101°; C6-O7-C8-F9 177°; C6 on C12 equatorial; C4 on C17 equatorial,0.018
3,C1-C2-O3-C4 -70°; C2-O3-C4-C5 93°; C5-C6-O7-C8 -102°; C6-O7-C8-F9 57°; C6 on C12 equatorial; C4 on C17 equatorial,0.057
4,C1-C2-O3-C4 166°; C2-O3-C4-C5 -72°; C5-C6-O7-C8 -102°; C6-O7-C8-F9 177°; C6 on C12 equatorial; C4 on C17 equatorial,0.059
5,C1-C2-O3-C4 80°; C2-O3-C4-C5 77°; C5-C6-O7-C8 -166°; C6-O7-C8-F9 133°; C6 on C12 equatorial; C4 on C17 equatorial,0.128

C(=C/[C@H]1C[C@H]1Oc1ccccc1)/c1ccco1

conformer,shape,relative energy (eV)
1,C1-C2-C3-C4 173°; C4-C5-O6-C7 153°; C5-O6-C7-C8 -7°; C2-C1-C13-C14 -180°,0.000
2,C1-C2-C3-C4 175°; C4-C5-O6-C7 152°; C5-O6-C7-C8 -5°; C2-C1-C13-C14 178°,0.000
3,C1-C2-C3-C4 167°; C4-C5-O6-C7 151°; C5-O6-C7-C8 -4°; C2-C1-C13-C14 15°,0.044
4,C1-C2-C3-C4 169°; C4-C5-O6-C7 151°; C5-O6-C7-C8 179°; C2-C1-C13-C14 13°,0.046
5,C1-C2-C3-C4 144°; C4-C5-O6-C7 -83°; C5-O6-C7-C8 3°; C2-C1-C13-C14 179°,0.056